Enthalpies of isomers, computed (isolated molecules, 298.15 K, machine-learned potential, ±0.012 eV)

**C5H11BO4S**

| isomer | enthalpy above the lowest of these (eV) |
| --- | --- |
| C[S@](=O)C[C@@H](CC=O)B(O)O | 0.000 |
| C[S@](=O)C[C@H](CC=O)B(O)O | 0.073 |

**C15H15N5O2S**

| isomer | enthalpy above the lowest of these (eV) |
| --- | --- |
| C[C@H]1C[C@]1(C#N)NS(=O)(=O)c1cc(/C=C/c2ccncn2)c[nH]1 | 0.000 |
| C[C@H]1C[C@@]1(C#N)NS(=O)(=O)c1cc(/C=C\c2ccncn2)c[nH]1 | 0.182 |
| C[C@H]1C[C@@]1(C#N)NS(=O)(=O)c1cc(/C=C/c2ccncn2)c[nH]1 | 0.072 |
| C[C@H]1C[C@]1(C#N)NS(=O)(=O)c1cc(/C=C\c2ccncn2)c[nH]1 | 0.122 |